Distorted molecules, computed positions (Å) and forces (eV/Å, ±0.009). Atoms in the order of the SMILES, hydrogens last

CS(=O)(=O)[C@H]1CC=CCC1

Energy above the relaxed shape: 6.67 eV

22
positions, forces
C -2.47 0.31 -2.06 8.29 5.76 13.57
S -0.54 -0.21 -2.02 -8.51 -3.84 10.69
O -0.56 -1.63 -1.92 0.97 -1.18 -1.68
O 0.13 0.70 -2.70 5.95 6.21 -7.94
C 0.10 0.32 -0.23 -8.73 -1.30 0.09
C -0.67 -0.52 0.86 -2.18 -0.14 -0.64
C 0.00 -0.39 2.24 -1.16 0.23 -3.42
C 1.23 0.08 2.31 2.87 -0.33 1.64
C 2.23 0.37 1.16 -10.67 -2.13 -1.26
C 1.36 -0.08 -0.29 8.57 -5.82 5.31
H -2.89 -0.22 -1.30 -1.45 -1.80 1.67
H -2.22 1.40 -1.60 -1.27 -2.26 -1.85
H -2.64 0.15 -2.90 -3.63 -1.83 -13.65
H -0.02 1.37 -0.05 -0.36 0.76 -0.30
H -0.87 -1.61 0.53 0.90 1.69 0.42
H -1.78 -0.13 0.90 1.98 -0.35 0.26
H -0.70 -0.55 3.00 -0.17 -0.21 1.55
H 1.66 0.19 3.33 -0.30 0.09 -0.69
H 3.06 -0.09 1.13 6.57 -3.39 0.25
H 2.18 1.33 1.05 0.93 5.68 -0.44
H 1.60 -1.24 -0.30 -1.19 2.09 -0.07
H 1.93 0.26 -1.02 2.58 2.05 -3.54

Bond to hydrogen, length, relaxed length, force on H away from its neighbour:
C1–H11 1.02 1.08 2.78
C1–H12 1.21 1.09 -3.00
C1–H13 0.87 1.09 14.20
C5–H14 1.07 1.09 0.73
C6–H15 1.16 1.09 -1.87
C6–H16 1.18 1.09 -1.97
C7–H17 1.05 1.09 1.27
C8–H18 1.11 1.08 -0.74
C9–H19 0.95 1.09 7.38
C9–H20 0.97 1.09 5.64
C10–H21 1.18 1.09 -2.29
C10–H22 0.99 1.09 4.82

O=[N+]([O-])c1ccc([C@H]2C[C@H]2/C=C\CCl)cc1

Energy above the relaxed shape: 0.42 eV

28
positions, forces
O 5.29 -1.02 0.14 -1.22 0.52 -1.03
N 4.37 -0.83 -0.70 1.06 -0.70 2.64
O 4.49 -1.07 -1.87 -0.17 0.12 -1.12
C 3.07 -0.37 -0.15 0.57 0.05 0.45
C 2.93 -0.13 1.22 -0.08 -0.16 -1.59
C 1.73 0.32 1.66 -0.75 0.31 0.56
C 0.65 0.54 0.82 -1.16 0.32 -0.87
C -0.68 1.04 1.36 2.49 -0.70 0.89
C -1.73 1.58 0.51 -1.08 1.00 -0.57
C -1.94 0.25 1.12 -0.40 -0.22 0.27
C -1.93 -1.00 0.35 1.45 -1.16 1.68
C -2.50 -1.27 -0.78 -1.64 0.28 -3.27
C -3.37 -0.30 -1.57 2.12 -0.08 1.31
Cl -2.43 0.34 -2.95 0.12 0.10 -0.26
C 0.82 0.29 -0.55 -0.07 -0.08 -0.36
C 2.04 -0.17 -1.03 0.17 0.03 -1.23
H 3.75 -0.28 1.85 1.06 -0.20 0.90
H 1.58 0.55 2.70 0.13 -0.02 0.45
H -0.58 1.44 2.36 -0.06 -0.01 -0.16
H -1.55 1.60 -0.54 0.12 0.12 -0.57
H -2.31 2.41 0.88 0.07 0.00 -0.04
H -2.57 0.23 1.98 -0.43 -0.04 0.47
H -1.37 -1.84 0.79 -0.06 0.55 0.03
H -2.33 -2.21 -1.33 -0.04 0.27 0.69
H -3.63 0.56 -0.96 -0.36 0.01 -0.04
H -4.18 -0.81 -1.99 -1.34 -0.49 -0.48
H 0.05 0.45 -1.30 -0.02 0.05 0.40
H 2.26 -0.35 -2.10 -0.48 0.13 0.85

Bond to hydrogen, length, relaxed length, force on H away from its neighbour:
C5–H17 1.04 1.08 1.40
C6–H18 1.08 1.08 0.41
C8–H19 1.08 1.08 -0.16
C9–H20 1.07 1.08 0.58
C9–H21 1.08 1.08 -0.05
C10–H22 1.07 1.08 0.63
C11–H23 1.10 1.09 -0.44
C12–H24 1.10 1.09 -0.58
C13–H25 1.09 1.09 0.07
C13–H26 1.05 1.08 1.47
C15–H27 1.09 1.07 -0.25
C16–H28 1.11 1.08 -0.94

C=CC[C@H]1C=C(C=C)C1

Energy above the relaxed shape: 5.07 eV

21
positions, forces
C -2.11 2.69 0.46 2.98 -1.47 -4.29
C -2.47 1.46 0.06 1.08 -2.72 1.79
C -1.55 0.57 -0.79 1.14 3.17 -6.69
C -0.76 -0.62 -0.29 -12.17 -1.22 0.07
C 0.06 -1.40 -1.15 -0.45 -0.65 -1.20
C 1.01 -1.22 -0.29 6.72 1.59 3.45
C 2.53 -1.45 -0.11 -7.16 -5.32 -8.63
C 3.29 -1.08 0.78 9.56 -2.65 0.56
C 0.19 -0.37 0.69 5.97 2.87 2.75
H -1.22 3.13 -0.18 -1.80 -0.69 1.62
H -2.55 3.27 1.15 -1.60 1.71 2.07
H -3.18 0.75 0.63 0.51 1.73 -0.77
H -2.18 0.35 -1.91 1.55 -0.01 3.32
H -0.61 1.25 -1.34 -2.51 -1.08 1.64
H -1.79 -1.26 0.14 2.59 0.89 -0.68
H -0.08 -1.99 -1.99 -0.17 -0.53 -1.31
H 2.83 -2.23 -0.88 0.20 1.19 0.78
H 3.01 -0.56 1.49 -2.41 4.99 6.40
H 4.40 -1.45 0.85 -2.30 0.80 -0.34
H 0.54 0.78 0.77 -0.76 -2.44 -0.35
H 0.28 -0.76 1.70 -0.99 -0.16 -0.17

Bond to hydrogen, length, relaxed length, force on H away from its neighbour:
C1–H10 1.18 1.08 -2.49
C1–H11 1.00 1.08 3.11
C2–H12 1.15 1.08 -1.76
C3–H13 1.30 1.10 -3.60
C3–H14 1.28 1.09 -3.11
C4–H15 1.29 1.09 -2.74
C5–H16 1.04 1.09 1.39
C7–H17 1.14 1.08 -1.29
C8–H18 0.92 1.08 8.46
C8–H19 1.17 1.08 -2.45
C9–H20 1.20 1.09 -2.57
C9–H21 1.09 1.09 -0.18

CC(=O)OCC(=O)SC[SiH3]

Energy above the relaxed shape: 9.12 eV

20
positions, forces
C -0.70 -3.52 0.11 4.26 7.40 -7.76
C 0.34 -2.12 0.58 -17.18 -11.97 1.35
O 1.31 -1.94 0.25 21.27 4.91 -8.59
O -0.26 -1.72 1.53 -6.73 6.78 6.84
C 0.08 -0.27 1.88 6.21 -11.33 9.99
C 0.31 0.75 1.12 -4.52 3.33 -5.02
O 0.68 1.79 1.47 4.72 5.49 2.05
S -1.02 0.69 0.10 -3.32 1.17 -5.11
C -1.05 2.39 -0.86 6.75 -1.54 3.16
Si 0.48 2.23 -2.03 1.01 1.17 -1.10
H -0.98 -4.03 0.88 -1.29 -3.19 3.67
H -0.07 -3.77 -0.87 -1.43 -0.98 2.57
H -1.43 -2.80 -0.36 -0.20 -1.32 0.79
H 0.01 -0.18 3.01 -1.20 0.39 -1.59
H 1.26 -0.61 2.10 -1.44 1.04 -0.33
H -1.91 2.68 -1.26 -3.63 0.70 -1.34
H -0.59 3.13 -0.11 -1.24 -0.91 -0.68
H 0.10 1.56 -3.34 0.22 -0.20 0.81
H 0.90 3.68 -2.67 -0.49 -1.56 1.15
H 1.78 1.62 -1.29 -1.77 0.63 -0.85

Bond to hydrogen, length, relaxed length, force on H away from its neighbour:
C1–H11 0.97 1.09 4.99
C1–H12 1.19 1.08 -2.66
C1–H13 1.13 1.09 -1.04
C5–H14 1.14 1.09 -1.48
C5–H15 1.25 1.08 -1.70
C9–H16 0.99 1.10 3.89
C9–H17 1.15 1.09 -1.53
Si10–H18 1.52 1.47 -0.67
Si10–H19 1.64 1.48 -1.95
Si10–H20 1.62 1.47 -2.05

CC(=O)CCOCOCC1CCC1

Energy above the relaxed shape: 1.97 eV

31
positions, forces
C -2.27 1.04 -1.45 -0.61 -0.14 0.52
C -1.34 2.17 -1.18 -0.35 -0.72 0.62
O -1.62 2.95 -0.31 -0.23 1.31 0.93
C -0.03 2.25 -1.88 -0.26 -1.43 -2.53
C 1.07 2.97 -1.19 -1.12 1.65 2.35
O 1.42 2.27 0.07 -2.73 5.46 -0.17
C 2.01 1.18 -0.10 4.89 -5.92 -3.66
O 1.22 -0.01 -0.39 -1.83 -0.07 2.83
C 0.44 -0.35 0.90 3.02 5.46 0.91
C -0.12 -1.63 0.88 -3.96 -2.26 -3.30
C -0.90 -2.20 2.08 1.79 1.33 1.02
C -0.36 -3.52 1.67 0.09 -2.63 0.32
C 0.72 -2.90 0.81 0.28 1.53 1.64
H -3.26 1.15 -0.95 0.97 0.10 -0.19
H -2.44 0.92 -2.48 -0.18 -0.08 -1.31
H -1.80 0.11 -1.14 0.13 -0.14 0.24
H 0.24 1.20 -2.22 0.04 1.21 0.54
H -0.20 2.79 -2.84 -0.07 -0.17 0.34
H 0.69 4.03 -0.87 0.79 -2.12 -0.46
H 1.92 3.07 -1.84 0.59 -0.12 0.06
H 2.66 1.15 -1.12 -0.89 0.24 2.05
H 2.70 0.91 0.73 -0.58 0.36 -0.19
H -0.31 0.54 1.17 1.38 -1.90 -0.81
H 1.27 -0.29 1.74 -1.41 -0.10 -1.29
H -0.91 -1.69 0.02 1.30 0.15 0.94
H -1.95 -2.09 2.18 -0.81 0.38 -0.01
H -0.36 -1.82 2.96 -0.45 -0.23 0.23
H -0.06 -4.24 2.42 0.10 0.09 0.21
H -1.09 -4.05 1.07 -0.29 -0.16 -0.48
H 0.94 -3.28 -0.14 0.37 -0.62 -1.23
H 1.62 -2.68 1.38 0.03 -0.47 -0.14

Bond to hydrogen, length, relaxed length, force on H away from its neighbour:
C1–H14 1.11 1.09 -0.94
C1–H15 1.05 1.08 1.32
C1–H16 1.09 1.09 0.24
C4–H17 1.14 1.09 -1.27
C4–H18 1.11 1.09 -0.36
C5–H19 1.17 1.09 -2.30
C5–H20 1.07 1.09 0.42
C7–H21 1.21 1.08 -2.21
C7–H22 1.11 1.09 -0.59
C9–H23 1.19 1.09 -2.46
C9–H24 1.18 1.09 -1.91
C10–H25 1.17 1.09 -1.58
C11–H26 1.06 1.08 0.84
C11–H27 1.10 1.10 -0.12
C12–H28 1.08 1.09 0.11
C12–H29 1.08 1.09 0.54
C13–H30 1.05 1.08 1.42
C13–H31 1.09 1.09 -0.14

CC(=O)CCCCN=[N+]=[N-]

Energy above the relaxed shape: 1.59 eV

21
positions, forces
C -1.04 -3.17 -0.88 0.00 0.00 0.02
C -0.13 -1.97 -0.79 -0.01 -0.02 -0.01
O 1.07 -2.09 -0.66 0.02 0.01 0.01
C -0.79 -0.61 -0.91 -0.01 0.00 0.01
C 0.14 0.56 -0.65 0.03 0.00 -0.01
C 0.56 0.66 0.81 -0.12 0.02 0.02
C 1.50 1.82 1.07 0.31 -0.35 -0.04
N 0.92 3.14 0.72 -1.25 0.30 0.81
N -0.10 3.41 1.36 -7.64 3.02 4.07
N -1.24 3.83 1.98 8.64 -3.16 -4.76
H -1.74 -3.16 -0.03 0.00 0.00 0.00
H -0.46 -4.08 -0.86 0.01 0.00 -0.01
H -1.64 -3.13 -1.79 -0.02 0.00 -0.01
H -1.65 -0.59 -0.22 0.00 0.01 0.00
H -1.22 -0.56 -1.91 0.00 0.01 0.00
H -0.35 1.48 -0.96 -0.02 0.01 0.00
H 1.03 0.44 -1.27 0.00 -0.01 0.00
H -0.33 0.77 1.44 0.04 0.03 -0.02
H 1.06 -0.26 1.11 0.03 0.04 -0.01
H 1.83 1.83 2.11 -0.06 0.10 -0.03
H 2.39 1.74 0.44 0.03 -0.01 -0.03

Bond to hydrogen, length, relaxed length, force on H away from its neighbour:
C1–H11 1.10 1.10 0.00
C1–H12 1.08 1.08 0.01
C1–H13 1.09 1.09 0.02
C4–H14 1.10 1.10 0.00
C4–H15 1.09 1.09 0.00
C5–H16 1.09 1.09 0.02
C5–H17 1.09 1.09 0.00
C6–H18 1.10 1.10 -0.04
C6–H19 1.09 1.09 -0.02
C7–H20 1.09 1.09 -0.05
C7–H21 1.09 1.09 0.04

C=CCC/N=C(/Cc1cccs1)OC

Energy above the relaxed shape: 0.56 eV

29
positions, forces
C -1.54 -1.91 -1.78 -1.51 3.76 -0.33
C -2.25 -0.82 -1.32 1.07 -2.40 0.32
C -2.39 0.47 -2.03 -0.84 0.84 0.49
C -1.97 1.69 -1.19 0.94 -1.06 0.48
N -0.49 1.67 -1.03 0.46 -0.49 2.45
C 0.01 1.37 0.15 -1.86 0.68 -2.57
C 1.49 1.39 0.31 0.01 1.86 -0.89
C 2.04 0.07 0.55 1.22 -4.20 0.10
C 1.56 -1.19 0.16 0.29 0.87 0.23
C 2.39 -2.31 0.54 0.27 1.82 0.61
C 3.50 -1.90 1.24 -0.90 0.30 -0.70
S 3.55 -0.19 1.38 -0.17 0.35 0.08
O -0.81 1.03 1.19 0.33 -0.13 -0.40
C -0.25 1.00 2.48 1.85 1.93 0.57
H -1.06 -1.88 -2.74 0.13 0.02 -0.12
H -1.51 -2.78 -1.24 0.12 -1.87 1.16
H -2.73 -0.92 -0.32 0.32 0.20 -0.82
H -1.84 0.45 -2.95 0.37 -0.02 -0.68
H -3.45 0.64 -2.26 0.20 -0.16 -0.12
H -2.19 2.60 -1.70 -0.29 0.31 -0.22
H -2.52 1.62 -0.24 0.22 0.29 -0.17
H 1.80 2.06 1.11 -0.13 0.12 0.14
H 1.90 1.83 -0.63 -0.35 -0.38 0.63
H 0.63 -1.29 -0.38 -0.02 -0.02 0.00
H 2.15 -3.32 0.37 -0.23 -0.75 -0.27
H 4.28 -2.50 1.65 0.32 -0.16 0.17
H -1.01 0.72 3.15 -0.67 -0.51 0.45
H 0.08 2.06 2.79 -0.38 -1.50 -0.47
H 0.64 0.33 2.56 -0.76 0.29 -0.12

Bond to hydrogen, length, relaxed length, force on H away from its neighbour:
C1–H15 1.07 1.08 0.17
C1–H16 1.02 1.08 2.20
C2–H17 1.11 1.09 -0.89
C3–H18 1.07 1.09 0.77
C3–H19 1.10 1.09 -0.19
C4–H20 1.07 1.09 0.43
C4–H21 1.10 1.09 -0.28
C7–H22 1.09 1.10 0.14
C7–H23 1.12 1.10 -0.81
C9–H24 1.08 1.09 0.02
C10–H25 1.05 1.08 0.82
C11–H26 1.07 1.08 0.39
C14–H27 1.05 1.09 0.91
C14–H28 1.15 1.10 -1.61
C14–H29 1.12 1.09 -0.79